Calculated conformers (gas phase, atoms numbered as in the SMILES, hydrogens last, machine-learned potential, ±0.4 kJ/mol):

CP(C)c1nnccc1[N+](=O)[O-]

conformer: shape | ΔE (kJ/mol)
1: C1-P2-C4-N5 96°; C8-C9-N10-O11 23° | 0.0
2: C1-P2-C4-N5 -161°; C8-C9-N10-O11 60° | 18.9

CP(C)c1nncn1/C(=N/c1ccc(F)cc1)S(C)(=O)=O

1: C1-P2-C4-N5 9°; C7-N8-C9-N10 147°; C9-N10-C11-C12 66°; N8-C9-S18-C19 -124° | 0.0
2: C1-P2-C4-N5 13°; C7-N8-C9-N10 141°; C9-N10-C11-C12 121°; N8-C9-S18-C19 146° | 1.8
3: C1-P2-C4-N5 -58°; C7-N8-C9-N10 -62°; C9-N10-C11-C12 -67°; N8-C9-S18-C19 131° | 3.6